**Bond lengths and angles (calculated, isolated molecules, atoms numbered as in the SMILES, hydrogens last)**

C=CCN(C=O)Cc1ccc(OC)cc1

| bond | length (Å) |
| --- | --- |
| C1=C2 | 1.331 |
| C2-C3 | 1.499 |
| C3-N4 | 1.451 |
| N4-C5 | 1.356 |
| C5=O6 | 1.216 |
| N4-C7 | 1.457 |
| C7-C8 | 1.505 |
| C8:C9 | 1.386 |
| C9:C10 | 1.397 |
| C10:C11 | 1.390 |
| C11-O12 | 1.359 |
| O12-C13 | 1.414 |
| C11:C14 | 1.399 |
| C14:C15 | 1.381 |
| C15:C8 | 1.400 |

| angle | value (degrees) |
| --- | --- |
| C1-C2-C3 | 123.4 |
| C2-C3-N4 | 112.1 |
| C3-N4-C5 | 121.3 |
| C3-N4-C7 | 118.1 |
| C5-N4-C7 | 119.8 |
| N4-C5-O6 | 125.4 |
| N4-C7-C8 | 112.1 |
| C7-C8-C9 | 121.4 |
| C7-C8-C15 | 120.1 |
| C9-C8-C15 | 118.5 |
| C8-C9-C10 | 121.5 |
| C9-C10-C11 | 119.2 |
| C10-C11-O12 | 124.5 |
| C10-C11-C14 | 119.9 |

CC#CCN(C=O)CC(N)=O

| bond | length (Å) |
| --- | --- |
| C1-C2 | 1.457 |
| C2#C3 | 1.205 |
| C3-C4 | 1.462 |
| C4-N5 | 1.457 |
| N5-C6 | 1.347 |
| C6=O7 | 1.222 |
| N5-C8 | 1.454 |
| C8-C9 | 1.531 |
| C9-N10 | 1.351 |
| C9=O11 | 1.217 |

| angle | value (degrees) |
| --- | --- |
| C1-C2-C3 | 177.0 |
| C2-C3-C4 | 170.8 |
| C3-C4-N5 | 110.9 |
| C4-N5-C6 | 121.2 |
| C4-N5-C8 | 118.2 |
| C6-N5-C8 | 120.3 |
| N5-C6-O7 | 124.5 |
| N5-C8-C9 | 114.8 |
| C8-C9-N10 | 114.3 |
| C8-C9-O11 | 121.7 |
| N10-C9-O11 | 124.0 |

CC#CCN(C=O)CN(C)C

| bond | length (Å) |
| --- | --- |
| C1-C2 | 1.460 |
| C2#C3 | 1.206 |
| C3-C4 | 1.465 |
| C4-N5 | 1.454 |
| N5-C6 | 1.358 |
| C6=O7 | 1.214 |
| N5-C8 | 1.438 |
| C8-N9 | 1.450 |
| N9-C10 | 1.452 |
| N9-C11 | 1.452 |

| angle | value (degrees) |
| --- | --- |
| C1-C2-C3 | 178.7 |
| C2-C3-C4 | 179.2 |
| C3-C4-N5 | 111.9 |
| C4-N5-C6 | 119.9 |
| C4-N5-C8 | 118.2 |
| C6-N5-C8 | 121.9 |
| N5-C6-O7 | 125.5 |
| N5-C8-N9 | 111.8 |
| C8-N9-C10 | 111.2 |
| C8-N9-C11 | 110.1 |
| C10-N9-C11 | 110.7 |